**Calculated bond dissociation enthalpies (isolated molecules, 298.15 K, machine-learned potential, ±0.5 kcal/mol)**

NCCC(=O)CS:

| bond | radicals formed | bond dissociation enthalpy (kcal/mol) |
| --- | --- | --- |
| C-S | [CH2]C(=O)CCN + [SH] | 68.4 |
| C-C | NCC[C]=O + [CH2]S | 77.5 |
| C-C | [CH2]N + [CH2]C(=O)CS | 78.1 |
| C-H | NCCC(=O)[CH]S + [H] | 83.2 |
| C-C | [CH2]CN + O=[C]CS | 86.0 |
| C-N | [NH2] + [CH2]CC(=O)CS | 86.8 |
| S-H | NCCC(=O)C[S] + [H] | 87.7 |
| C-H | N[CH]CC(=O)CS + [H] | 92.0 |
| C-H | NC[CH]C(=O)CS + [H] | 93.4 |
| N-H | [NH]CCC(=O)CS + [H] | 100.9 |

O=C(O)C1CCN(C(=O)O)C1:

| bond | radicals formed | bond dissociation enthalpy (kcal/mol) |
| --- | --- | --- |
| C-C | O=[C]O + O=C(O)N1C[CH]CC1 | 90.6 |
| C-H | O=C(O)[C]1CCN(C(=O)O)C1 + [H] | 91.1 |
| C-H | O=C(O)C1[CH]N(C(=O)O)CC1 + [H] | 91.8 |
| C-H | O=C(O)C1C[CH]N(C(=O)O)C1 + [H] | 93.3 |
| C-N | O=C(O)C1CC[N]C1 + O=[C]O | 95.5 |
| C-H | O=C(O)C1[CH]CN(C(=O)O)C1 + [H] | 99.8 |
| C-O | O=[C]N1CCC(C(=O)O)C1 + [OH] | 109.1 |
| O-H | [O]C(=O)N1CCC(C(=O)O)C1 + [H] | 109.3 |
| C-O | O=[C]C1CCN(C(=O)O)C1 + [OH] | 109.6 |
| O-H | [O]C(=O)C1CCN(C(=O)O)C1 + [H] | 109.9 |

NCC1CCC(CO)C1:

| bond | radicals formed | bond dissociation enthalpy (kcal/mol) |
| --- | --- | --- |
| C-C | [CH2]N + OCC1C[CH]CC1 | 78.9 |
| C-C | NCC1C[CH]CC1 + [CH2]O | 83.2 |
| C-N | [NH2] + [CH2]C1CCC(CO)C1 | 85.6 |
| C-H | N[CH]C1CCC(CO)C1 + [H] | 92.1 |
| C-H | NC[C]1CCC(CO)C1 + [H] | 93.2 |
| C-O | [CH2]C1CCC(CN)C1 + [OH] | 94.0 |
| C-H | NCC1CCC([CH]O)C1 + [H] | 95.2 |
| C-H | NCC1CC[C](CO)C1 + [H] | 95.6 |
| C-H | NCC1C[CH]C(CO)C1 + [H] | 96.0 |
| C-H | NCC1[CH]C(CO)CC1 + [H] | 96.6 |
| C-H | NCC1[CH]CC(CO)C1 + [H] | 96.7 |
| N-H | [NH]CC1CCC(CO)C1 + [H] | 99.4 |
| O-H | NCC1CCC(C[O])C1 + [H] | 104.6 |